Isomers (calculated, gas phase, 298.15 K, ±0.009 eV):

C9H13N

| isomer | ΔH relative to the lowest isomer listed (eV) |
| --- | --- |
| N#C[C@@H]1CC[C@H]2CCC[C@H]21 | 0.000 |
| N#C[C@@H]1CC[C@@H]2CCC[C@@H]21 | 0.010 |
| N#C[C@@H]1CC[C@H]2CCC[C@@H]21 | 0.372 |
| N#C[C@@H]1CC[C@@H]2CCC[C@H]21 | 0.375 |

C12H14O

| isomer | ΔH relative to the lowest isomer listed (eV) |
| --- | --- |
| C=CCC/C=C\Oc1ccccc1 | 0.000 |
| C=CCC/C=C/Oc1ccccc1 | 0.034 |